Enthalpies of isomers of C11H12ClN, computed (isolated molecules, 298.15 K, from a machine-learned potential, ±0.2 kcal/mol)

{"isomer": "N/C(=C/c1ccc(Cl)cc1)C1CC1", "enthalpy_above_the_lowest_of_these_kcal_per_mol": 1.6}
{"isomer": "N/C(=C\\c1ccc(Cl)cc1)C1CC1", "enthalpy_above_the_lowest_of_these_kcal_per_mol": 0.0}